**Geometry and vibrations, calculated (gas phase, Å, at the energy minimum)**

CC(=O)O[C@H](CCC#N)[S@](C)=O, C7H11NO3S

23
CC(=O)O[C@H](CCC#N)[S@](C)=O C7H11NO3S
H -0.2984 0.3864 3.2298
C 0.3827 0.2370 -0.6365
H -0.7410 -1.2743 2.8374
O -2.0082 0.2928 0.5774
H 0.9457 -2.9772 -1.8073
O 0.2318 0.0792 0.7659
N -0.3123 -3.1625 1.0522
O 1.4270 1.8880 -2.4067
C -1.0324 -0.2315 2.7182
C -0.0153 -2.7458 0.0158
H 2.0748 -1.0681 -0.6205
H -0.2504 2.7310 0.6164
C -1.0432 0.0808 1.2586
H -0.5889 0.3518 -1.1185
H -2.0235 -0.0738 3.1276
H -0.8754 2.7132 -1.0674
H -0.5476 -2.0545 -1.8723
C 0.3637 -2.2124 -1.2947
H 0.3630 3.9046 -0.5750
H 1.4734 -0.6335 -2.2233
C -0.0111 2.8941 -0.4324
S 1.3123 1.7903 -0.9306
C 1.1731 -0.9155 -1.2141

Vibrational wavenumbers, cm⁻¹: 30, 48, 51, 96, 109, 118, 144, 156, 209, 226, 269, 276, 296, 354, 364, 373, 445, 480, 560, 597, 643, 699, 784, 821, 890, 919, 945, 962, 975, 1026, 1054, 1075, 1086, 1107, 1127, 1214, 1244, 1262, 1290, 1333, 1347, 1374, 1406, 1413, 1452, 1472, 1478, 1480, 1487, 1488, 1815, 2298, 3050, 3060, 3063, 3064, 3086, 3111, 3121, 3142, 3159, 3162, 3183
Zero-point energy: 112.0 kcal/mol
Entropy at 298.15 K (vibrations below 60 cm^-1 counted as 60): 495.1 J/(mol K)
Rotational constants (GHz): 1.161, 0.639, 0.462

CC(=O)O[C@H](CCC#N)[S@@](C)=O, C7H11NO3S

23
CC(=O)O[C@H](CCC#N)[S@@](C)=O C7H11NO3S
S 0.3080 0.5972 2.2636
H -1.6019 -2.4218 -1.0000
O -0.4367 -0.3683 -0.1033
C 2.1744 0.7145 -0.5768
H 1.3396 2.4051 0.4555
C -1.5050 -1.6507 -1.7599
H -0.9786 -0.7040 3.7238
N 1.6613 -0.7698 -2.6720
H 3.0285 1.3422 -0.8272
O -1.8892 0.7098 -1.4429
C 0.9842 1.6074 -0.1984
H -0.6071 -1.8584 -2.3413
H -2.0030 0.0360 2.4640
C -1.0655 -0.4811 2.6639
H -0.9779 -1.3871 2.0710
H 0.5715 2.0759 -1.0913
C -0.1420 0.8731 0.5173
O 1.5397 -0.2262 2.3181
C -1.3407 -0.3102 -1.1248
H 2.4557 0.0795 0.2619
H -1.0363 1.4988 0.5487
H -2.3720 -1.6354 -2.4102
C 1.8932 -0.1265 -1.7397

Vibrational wavenumbers, cm⁻¹: 41, 50, 58, 98, 111, 130, 163, 176, 206, 238, 240, 270, 295, 358, 370, 396, 462, 538, 582, 600, 656, 707, 725, 822, 904, 921, 953, 960, 973, 1011, 1032, 1065, 1076, 1113, 1128, 1204, 1245, 1261, 1292, 1333, 1362, 1375, 1395, 1413, 1455, 1470, 1481, 1483, 1488, 1489, 1810, 2296, 3050, 3056, 3062, 3070, 3072, 3109, 3126, 3142, 3155, 3172, 3183
Zero-point energy: 112.2 kcal/mol
Entropy at 298.15 K (vibrations below 60 cm^-1 counted as 60): 491.0 J/(mol K)
Rotational constants (GHz): 1.074, 0.690, 0.523

CC(=O)O[C@H](CCC(=O)O)B(O)O, C6H11BO6

24
CC(=O)O[C@H](CCC(=O)O)B(O)O C6H11BO6
H -1.7413 1.0499 1.3252
O -0.3571 2.9258 -0.4914
O -0.2056 -2.4423 -1.0609
O 1.9866 -0.9338 0.4520
C -0.6036 -1.3591 -1.4119
C -0.5866 -0.6887 0.8443
H 1.2818 1.2806 1.7537
H 1.8819 -0.1619 -0.1213
C -0.8515 -0.9344 -2.8262
H -0.1802 3.0636 -1.4308
O -0.8530 -0.3632 -0.5487
C 0.3319 1.6583 1.3822
H -1.3518 -1.3967 1.1659
O 1.3730 1.5495 -0.7938
B 0.8468 -1.3695 1.0447
H -1.8360 -0.4823 -2.9176
H 0.0781 2.5672 1.9248
H -0.7634 -1.7924 -3.4825
H -0.1097 -0.1844 -3.0981
H 1.8118 -2.6658 2.0966
C 0.5256 2.0132 -0.0642
C -0.7776 0.6189 1.5999
H -0.8140 0.3910 2.6656
O 0.9139 -2.3436 1.9924

Vibrational wavenumbers, cm⁻¹: 49, 59, 75, 88, 96, 114, 137, 165, 178, 239, 254, 284, 330, 414, 443, 469, 551, 574, 596, 610, 619, 671, 678, 740, 762, 782, 814, 894, 921, 982, 999, 1028, 1040, 1073, 1074, 1098, 1124, 1150, 1241, 1255, 1267, 1294, 1354, 1359, 1370, 1411, 1416, 1426, 1456, 1482, 1484, 1488, 1498, 1788, 1790, 3051, 3062, 3070, 3078, 3103, 3138, 3138, 3182, 3690, 3766, 3855
Zero-point energy: 118.2 kcal/mol
Entropy at 298.15 K (vibrations below 60 cm^-1 counted as 60): 492.7 J/(mol K)
Rotational constants (GHz): 0.967, 0.734, 0.542

CC(=O)O[C@H](CCCO)Cc1ccccc1, C13H18O3

34
CC(=O)O[C@H](CCCO)Cc1ccccc1 C13H18O3
H 0.7564 3.2471 1.5584
C -3.4066 -0.0921 1.6620
H 2.3253 -0.6988 -3.3435
H -1.4169 0.1817 2.4160
H 0.3606 -1.1740 -1.8276
H 1.2479 2.3041 2.9567
C 0.8716 -0.4564 0.1036
C -4.2116 -0.7544 0.7409
C -1.4525 -1.2463 0.8177
C 0.0307 -1.4989 0.8362
H 3.1079 0.8773 -3.2611
C 1.5698 2.6614 1.9803
C 2.5699 0.1263 -2.6731
C 1.2861 0.7434 -2.1377
H -0.6084 0.1809 -1.2773
C -2.0389 -0.3374 1.6995
C 1.8636 1.4860 1.0968
C 0.4113 -0.2052 -1.3221
H 1.9115 -0.7663 0.1222
H 2.4615 3.2683 2.0847
H 0.3894 -1.5548 1.8649
O 2.9606 1.2173 0.6625
H -3.8451 0.6125 2.3549
O 0.7556 0.7786 0.8621
C -3.6397 -1.6650 -0.1395
H -5.2758 -0.5678 0.7149
O 3.4119 -0.4241 -1.6785
H -4.2572 -2.1901 -0.8546
H -1.8325 -2.6228 -0.7819
H 0.2413 -2.4632 0.3707
H 1.5229 1.6351 -1.5530
C -2.2709 -1.9075 -0.0975
H 3.4862 0.2123 -0.9572
H 0.7140 1.0928 -3.0003

Vibrational wavenumbers, cm⁻¹: 24, 39, 52, 61, 75, 98, 107, 131, 146, 188, 221, 239, 280, 310, 371, 412, 417, 449, 470, 491, 530, 573, 612, 628, 631, 652, 711, 769, 794, 821, 840, 859, 875, 915, 930, 960, 982, 987, 1005, 1012, 1020, 1046, 1051, 1058, 1073, 1078, 1108, 1130, 1146, 1173, 1193, 1200, 1223, 1236, 1264, 1303, 1306, 1327, 1336, 1365, 1370, 1391, 1396, 1403, 1419, 1427, 1454, 1475, 1479, 1482, 1488, 1489, 1491, 1522, 1534, 1632, 1655, 1772, 3003, 3029, 3037, 3047, 3064, 3066, 3081, 3086, 3095, 3140, 3146, 3169, 3179, 3182, 3189, 3197, 3207, 3744
Zero-point energy: 182.8 kcal/mol
Entropy at 298.15 K (vibrations below 60 cm^-1 counted as 60): 541.0 J/(mol K)
Rotational constants (GHz): 0.838, 0.320, 0.260

CC(=O)O[C@H](CCCO)[S@](C)=O, C7H14O4S

26
CC(=O)O[C@H](CCCO)[S@](C)=O C7H14O4S
O 1.2749 2.3136 -0.3993
H -2.2073 1.4971 -2.6451
O 1.2007 -2.0126 1.8830
H 0.5555 0.1429 1.6711
C 0.1214 0.1459 0.6726
C -1.1588 0.9568 0.6406
H -2.9834 1.3085 -0.3803
H -0.3391 2.9915 -1.2215
H 2.8793 -0.6639 0.6564
C 0.4474 -2.1954 0.9644
C -1.4666 1.5600 -1.8480
C -2.0199 0.8543 -0.6155
H -1.7445 0.6231 1.4992
C 0.0220 -3.5256 0.4263
C 2.8339 0.4129 0.5099
H 0.4470 -4.3140 1.0361
O -0.1356 -1.1941 0.2578
H -1.0635 -3.5905 0.4206
H -0.5671 1.0552 -2.2159
H 3.7011 0.7658 -0.0424
H 2.7544 0.9282 1.4648
H 0.3632 -3.6227 -0.6026
H -0.8918 1.9979 0.8273
H -2.2069 -0.1940 -0.8576
S 1.3996 0.8290 -0.4772
O -1.2159 2.9301 -1.6247

Vibrational wavenumbers, cm⁻¹: 15, 50, 66, 78, 89, 150, 154, 170, 214, 232, 239, 283, 296, 328, 347, 376, 464, 476, 593, 607, 616, 640, 689, 713, 798, 843, 903, 957, 962, 965, 984, 1029, 1056, 1073, 1080, 1094, 1120, 1145, 1207, 1226, 1261, 1283, 1335, 1343, 1350, 1384, 1402, 1413, 1418, 1448, 1457, 1472, 1479, 1480, 1483, 1486, 1522, 1806, 3011, 3042, 3049, 3050, 3067, 3081, 3092, 3099, 3101, 3142, 3158, 3166, 3185, 3701
Zero-point energy: 134.5 kcal/mol
Entropy at 298.15 K (vibrations below 60 cm^-1 counted as 60): 499.3 J/(mol K)
Rotational constants (GHz): 1.190, 0.578, 0.439